Geometry (computed, isolated molecules, Å, at the energy minimum):

**CC#C[C@](N)(O)CC(C)=O, C7H11NO2**

21
C7H11NO2
C -1.73 -1.85 -1.59
H -2.30 -1.59 -2.47
H 1.33 0.72 -1.63
N 2.24 -0.59 1.08
C 0.42 0.91 0.77
C -0.31 1.72 1.27
C -0.56 -0.91 -1.44
O -0.45 0.07 -2.15
H -1.30 2.53 2.94
O 2.00 0.50 -0.97
C 1.30 -0.09 0.11
H -2.16 2.71 1.41
C -1.18 2.72 1.88
H -0.76 3.72 1.76
H -0.04 -1.74 0.46
H 2.94 -1.13 0.59
H -1.38 -2.88 -1.64
H 1.13 -2.01 -0.82
H -2.36 -1.76 -0.70
H 2.72 0.20 1.51
C 0.46 -1.27 -0.38

Rotational constants (GHz): 1.470, 0.990, 0.739

**CN(CCOc1cc(N)ccc1C[C@H]1CN1)CNN, C13H23N5O**

42
C13H23N5O
H -2.08 -2.67 1.18
N 1.28 -0.99 -4.61
H -0.85 -1.70 2.00
H -3.94 0.54 0.06
H -0.44 -2.36 -0.41
H 2.67 -0.92 0.50
C -0.97 -1.45 -0.12
H 3.08 2.20 -1.88
N -2.26 1.47 0.61
H 3.22 -0.83 2.25
C -1.63 -1.68 1.22
N -3.50 1.45 -0.09
C 1.68 1.75 0.40
H -3.81 -2.23 2.52
C 1.59 1.03 -0.92
C 1.42 -0.35 -3.38
C 0.61 -0.73 -2.30
H -4.10 2.15 0.33
H 2.03 2.77 0.21
H 0.96 -1.94 -4.54
H 4.64 0.91 1.64
C 2.31 0.71 -3.22
H -0.09 -1.54 -2.43
H -2.90 1.08 2.52
C -2.24 0.63 1.78
H 2.94 1.02 -4.05
C -3.41 -1.24 2.73
C 3.03 -0.31 1.32
O -0.04 -0.38 0.01
H -2.78 -1.31 3.63
H -4.25 -0.58 2.95
H -1.71 -1.21 -0.88
N 3.96 0.76 0.91
H -1.22 0.66 2.18
H 0.69 1.83 0.85
C 0.71 -0.05 -1.09
H 2.09 -0.92 -5.20
N -2.69 -0.74 1.57
H 2.56 1.53 2.39
H -1.54 1.18 -0.04
C 2.38 1.38 -2.00
C 2.61 1.10 1.40

Rotational constants (GHz): 0.484, 0.246, 0.202

**COCCSC[S@](C)=O, C5H12O2S2**

21
C5H12O2S2
C -1.66 -1.72 1.38
H 0.19 3.94 0.41
H -0.25 1.36 -2.36
H 1.41 2.81 -0.25
O -0.42 1.27 1.20
H 0.74 -0.86 1.32
H -1.49 -0.86 2.03
H 0.79 -2.62 1.05
H 0.25 3.64 -1.35
S -0.77 1.87 -0.11
C 1.36 -1.46 -0.66
C 0.54 -1.65 0.60
C 0.40 3.20 -0.36
H 0.94 -2.08 -1.46
H 2.38 -1.78 -0.48
H -1.47 -2.64 1.94
O -0.83 -1.65 0.24
H -0.82 -0.07 -1.46
C -0.15 0.79 -1.44
S 1.55 0.24 -1.25
H -2.69 -1.72 1.03

Rotational constants (GHz): 1.522, 0.965, 0.676

**C[C@H]1CCCC[C@]1(F)OCNN, C8H17FN2O**

29
C8H17FN2O
H -0.18 1.13 2.49
C 0.17 -0.02 -2.47
C -0.35 0.06 2.41
H 0.06 -0.40 3.31
H -2.00 -1.31 2.27
F 0.04 1.50 -0.07
C -2.40 0.39 1.01
C -1.64 -0.12 -0.21
H 2.09 0.91 1.35
C 1.92 -0.16 1.33
H -3.46 0.16 0.91
H 1.55 -1.19 -3.33
H 2.91 0.72 -3.89
H -2.31 1.47 1.06
N 2.31 0.68 -3.08
O 0.59 -0.40 -1.15
H 2.30 -0.59 2.25
H -1.80 -1.20 -0.33
H -2.01 0.37 -1.12
N 1.25 -0.22 -3.38
H 2.48 -0.58 0.50
H -0.10 1.03 -2.48
H -2.37 0.16 3.16
C -1.84 -0.23 2.29
C 0.43 -0.46 1.20
H 0.29 -1.54 1.13
C -0.15 0.11 -0.09
H 2.85 0.34 -2.29
H -0.66 -0.65 -2.78

Rotational constants (GHz): 1.740, 0.587, 0.499

**C[C@H]1CCCC[C@@]1(F)OCNN, C8H17FN2O**

29
C8H17FN2O
H -1.99 1.26 -0.88
H -2.77 -0.39 1.41
N -1.50 -0.16 2.94
C 2.32 0.06 -0.04
H 1.63 -1.77 -0.96
C 1.39 -1.14 -0.10
H 2.49 0.36 -2.16
H -2.36 -0.25 -1.72
H 0.60 1.94 -2.39
C 0.72 1.36 -1.47
H 2.09 0.65 0.85
C -1.69 0.61 -1.70
H -3.06 -1.35 2.70
C -0.05 -0.69 -0.27
H 0.42 2.01 -0.64
F -0.83 -1.85 -0.41
C -0.24 0.17 -1.52
N -2.80 -0.41 2.42
H 1.47 -1.77 0.79
H 3.35 -0.28 0.06
H -1.43 0.84 3.10
H 0.51 -0.33 2.56
C 2.17 0.93 -1.28
H 0.05 -0.47 -2.35
H 2.81 1.80 -1.21
H -1.79 1.15 -2.63
C -0.44 -0.60 2.10
H -0.52 -1.68 1.98
O -0.54 0.02 0.81

Rotational constants (GHz): 1.386, 0.665, 0.583

**C=CCC[P@H]C(=O)OC, C6H11O2P**

20
C6H11O2P
H -1.08 -2.26 0.46
C -0.87 -1.24 0.15
C 1.59 -3.07 -1.63
C -0.95 1.48 0.76
P -1.24 -0.15 1.58
H 0.73 -0.11 -0.73
H 0.34 3.73 0.27
O -1.19 1.72 -0.40
H 1.68 -3.71 -2.50
H 0.10 -1.87 -2.46
C 0.55 -1.14 -0.42
C -0.38 3.72 1.08
H 2.23 -3.29 -0.78
H -1.34 4.07 0.71
O -0.51 2.40 1.63
C 0.73 -2.06 -1.60
H -1.61 -0.98 -0.62
H -0.04 4.34 1.91
H 1.27 -1.39 0.35
H 0.01 -0.19 2.23

Rotational constants (GHz): 2.700, 0.617, 0.555